# Conformers, calculated (isolated molecules, atoms numbered as in the SMILES, hydrogens last, machine-learned potential, ±0.004 eV)

## FCNc1cccc(F)c1

conformer	shape	relative energy (eV)
1	F1-C2-N3-C4 70°; C2-N3-C4-C5 -178°	0.000
2	F1-C2-N3-C4 -69°; C2-N3-C4-C5 -1°	0.003
3	F1-C2-N3-C4 172°; C2-N3-C4-C5 168°	0.229

## C[C@@H](COC(F)(F)F)OC(=O)Cc1cccs1

conformer	shape	relative energy (eV)
1	C1-C2-C3-O4 -173°; C2-C3-O4-C5 -168°; C3-O4-C5-F6 -58°; C1-C2-O9-C10 82°; C2-O9-C10-O11 3°	0.000
2	C1-C2-C3-O4 -172°; C2-C3-O4-C5 -165°; C3-O4-C5-F6 -57°; C1-C2-O9-C10 82°; C2-O9-C10-O11 4°	0.000
3	C1-C2-C3-O4 55°; C2-C3-O4-C5 125°; C3-O4-C5-F6 -59°; C1-C2-O9-C10 159°; C2-O9-C10-O11 2°	0.004
4	C1-C2-C3-O4 53°; C2-C3-O4-C5 177°; C3-O4-C5-F6 179°; C1-C2-O9-C10 80°; C2-O9-C10-O11 6°	0.015
5	C1-C2-C3-O4 -173°; C2-C3-O4-C5 -159°; C3-O4-C5-F6 -58°; C1-C2-O9-C10 96°; C2-O9-C10-O11 -8°	0.015

## CC(C)[C@@H]1CC[C@@H]2CCC[C@@H]([N+](=O)[O-])[C@@H]2C1

conformer	shape	relative energy (eV)
1	C1-C2-C4-C5 70°; C10-C11-N12-O13 -5°; C2 on C4 equatorial; C8 on C7 axial; C11 on C15 equatorial; C6 on C7 equatorial; N12 on C11 axial; C16 on C15 axial	0.000
2	C1-C2-C4-C5 -179°; C10-C11-N12-O13 -6°; C2 on C4 equatorial; C8 on C7 axial; C11 on C15 equatorial; C6 on C7 equatorial; N12 on C11 axial; C16 on C15 axial	0.000
3	C1-C2-C4-C5 -178°; C10-C11-N12-O13 64°	0.182
4	C1-C2-C4-C5 56°; C10-C11-N12-O13 -117°	0.188
5	C1-C2-C4-C5 -56°; C10-C11-N12-O13 -118°	0.196

## CC(C)[C@@H]1CC[C@@H]2CCC[C@@H]([N+](=O)[O-])[C@H]2C1

conformer	shape	relative energy (eV)
1	C1-C2-C4-C5 179°; C10-C11-N12-O13 53°	0.000
2	C1-C2-C4-C5 55°; C10-C11-N12-O13 75°	0.002
3	C1-C2-C4-C5 -75°; C10-C11-N12-O13 76°	0.003
4	C1-C2-C4-C5 72°; C10-C11-N12-O13 -143°	0.035
5	C1-C2-C4-C5 -69°; C10-C11-N12-O13 28°	0.062

## CC(C)[C@@H]1CC[C@@H]2CCC[C@H]([N+](=O)[O-])[C@@H]2C1

conformer	shape	relative energy (eV)
1	C1-C2-C4-C5 -66°; C10-C11-N12-O13 -15°	0.000
2	C1-C2-C4-C5 -177°; C10-C11-N12-O13 166°	0.008
3	C1-C2-C4-C5 -167°; C10-C11-N12-O13 156°	0.032
4	C1-C2-C4-C5 -168°; C10-C11-N12-O13 -42°	0.105
5	C1-C2-C4-C5 56°; C10-C11-N12-O13 139°	0.107

## C=C[C@@H](OC/C=C/C(F)(F)F)C(C)C

conformer	shape	relative energy (eV)
1	C1-C2-C3-O4 119°; C2-C3-O4-C5 -71°; C3-O4-C5-C6 -179°; O4-C5-C6-C7 -1°; C6-C7-C8-F9 121°	0.000
2	C1-C2-C3-O4 128°; C2-C3-O4-C5 -69°; C3-O4-C5-C6 179°; O4-C5-C6-C7 -1°; C6-C7-C8-F9 122°	0.017
3	C1-C2-C3-O4 -11°; C2-C3-O4-C5 -80°; C3-O4-C5-C6 174°; O4-C5-C6-C7 -2°; C6-C7-C8-F9 -119°	0.018
4	C1-C2-C3-O4 126°; C2-C3-O4-C5 -73°; C3-O4-C5-C6 178°; O4-C5-C6-C7 -3°; C6-C7-C8-F9 119°	0.025
5	C1-C2-C3-O4 -9°; C2-C3-O4-C5 -83°; C3-O4-C5-C6 -76°; O4-C5-C6-C7 124°; C6-C7-C8-F9 -2°	0.066